Vibrations, calculated (isolated molecules, harmonic)

C[S@@](=O)[C@@H](C=O)/C=C/c1cccs1, C9H10O2S2:

Vibrational wavenumbers, cm⁻¹: 26, 45, 55, 74, 94, 97, 192, 199, 217, 248, 259, 300, 339, 372, 412, 444, 498, 576, 625, 638, 679, 699, 712, 745, 766, 829, 866, 873, 917, 937, 949, 955, 990, 1021, 1064, 1100, 1118, 1143, 1180, 1233, 1238, 1281, 1323, 1336, 1350, 1402, 1419, 1458, 1468, 1474, 1563, 1688, 1761, 3010, 3048, 3072, 3145, 3158, 3159, 3171, 3208, 3228, 3254
Zero-point energy: 447 kJ/mol
Entropy at 298.15 K (vibrations below 60 cm^-1 counted as 60): 498.7 J/(mol K)
Rotational constants (GHz): 1.395, 0.285, 0.267

C[S@@](=O)/C=C/[C@@H](C=O)C(=O)O, C6H8O4S:

Vibrational wavenumbers, cm⁻¹: 27, 43, 75, 84, 117, 139, 153, 220, 237, 264, 328, 356, 386, 456, 498, 558, 614, 652, 691, 741, 793, 813, 844, 951, 976, 985, 995, 1046, 1120, 1135, 1148, 1204, 1262, 1293, 1306, 1331, 1380, 1436, 1454, 1473, 1674, 1784, 1835, 2952, 3044, 3065, 3151, 3162, 3165, 3174, 3767
Zero-point energy: 361 kJ/mol
Entropy at 298.15 K (vibrations below 60 cm^-1 counted as 60): 467.1 J/(mol K)
Rotational constants (GHz): 1.857, 0.439, 0.410

C[S@@](=O)/C=C\[C@@H](C=O)C(=O)O, C6H8O4S:

Vibrational wavenumbers, cm⁻¹: 28, 65, 95, 126, 155, 182, 216, 227, 250, 277, 317, 364, 434, 470, 576, 632, 676, 701, 713, 722, 776, 842, 900, 962, 964, 984, 994, 1030, 1063, 1106, 1204, 1238, 1284, 1323, 1339, 1387, 1420, 1430, 1454, 1468, 1667, 1782, 1818, 2993, 3048, 3074, 3157, 3164, 3165, 3181, 3397
Zero-point energy: 364 kJ/mol
Entropy at 298.15 K (vibrations below 60 cm^-1 counted as 60): 448.4 J/(mol K)
Rotational constants (GHz): 1.488, 0.675, 0.526

C[S@@](=O)/C=C\[C@H](C=O)C(=O)O, C6H8O4S:

Vibrational wavenumbers, cm⁻¹: 39, 68, 99, 124, 164, 205, 221, 235, 242, 279, 325, 362, 436, 471, 588, 628, 679, 703, 713, 727, 773, 844, 949, 962, 972, 988, 998, 1028, 1068, 1106, 1201, 1237, 1285, 1320, 1341, 1388, 1422, 1449, 1460, 1473, 1668, 1786, 1819, 2991, 3047, 3069, 3156, 3162, 3164, 3183, 3274
Zero-point energy: 364 kJ/mol
Entropy at 298.15 K (vibrations below 60 cm^-1 counted as 60): 445.4 J/(mol K)
Rotational constants (GHz): 1.602, 0.658, 0.543

C[S@@](=O)/C=C\[C@@H](C=O)CF, C6H9FO2S:

Vibrational wavenumbers, cm⁻¹: 33, 56, 86, 106, 140, 170, 206, 229, 247, 312, 321, 350, 446, 496, 633, 666, 689, 709, 730, 852, 929, 953, 972, 978, 1043, 1070, 1095, 1122, 1148, 1227, 1272, 1281, 1326, 1334, 1387, 1398, 1430, 1455, 1472, 1520, 1660, 1766, 2991, 3046, 3076, 3089, 3138, 3144, 3155, 3161, 3171
Zero-point energy: 379 kJ/mol
Entropy at 298.15 K (vibrations below 60 cm^-1 counted as 60): 447.1 J/(mol K)
Rotational constants (GHz): 1.796, 0.658, 0.560

C[S@@](=O)/C=C\[C@H](C=O)[Si](C)(C)C, C8H16O2SSi:

Vibrational wavenumbers, cm⁻¹: 29, 64, 65, 85, 117, 124, 148, 150, 165, 180, 190, 204, 218, 219, 226, 244, 272, 307, 324, 346, 472, 579, 591, 652, 685, 687, 696, 705, 709, 733, 756, 769, 787, 864, 869, 878, 945, 956, 973, 985, 999, 1084, 1118, 1125, 1235, 1286, 1292, 1298, 1301, 1330, 1393, 1420, 1452, 1454, 1460, 1464, 1466, 1471, 1473, 1482, 1660, 1752, 2928, 3026, 3028, 3029, 3048, 3088, 3109, 3110, 3111, 3115, 3118, 3124, 3148, 3155, 3164, 3167
Zero-point energy: 589 kJ/mol
Entropy at 298.15 K (vibrations below 60 cm^-1 counted as 60): 545.2 J/(mol K)
Rotational constants (GHz): 1.010, 0.479, 0.406